# Computed bond strengths (isolated molecules, 298.15 K, machine-learned potential, ±2 kJ/mol)

## O=P(O)(O)OCC(F)F

| bond | radicals formed | bond dissociation enthalpy (kJ/mol) |
| --- | --- | --- |
| C-O | [O]P(=O)(O)O + [CH2]C(F)F | 386 |
| C-C | [CH2]OP(=O)(O)O + F[CH]F | 391 |
| C-H | O=P(O)(O)O[CH]C(F)F + [H] (hydrogen atom) | 419 |
| C-H | O=P(O)(O)OC[C](F)F + [H] (hydrogen atom) | 429 |
| O-P | O=[P](O)O + [O]CC(F)F | 472 |
| O-H | [O]P(=O)(O)OCC(F)F + [H] (hydrogen atom) | 483 |
| C-F | O=P(O)(O)OC[CH]F + [F] (fluorine atom) | 503 |
| O-P | O=[P](O)OCC(F)F + [OH] (hydroxyl radical) | 519 |

## O=P(O)(O)OCC1CC1

| bond | radicals formed | bond dissociation enthalpy (kJ/mol) |
| --- | --- | --- |
| C-O | [O]P(=O)(O)O + [CH2]C1CC1 | 381 |
| C-H | O=P(O)(O)O[CH]C1CC1 + [H] (hydrogen atom) | 408 |
| C-C | [CH2]OP(=O)(O)O + [CH]1CC1 | 419 |
| C-H | O=P(O)(O)OC[C]1CC1 + [H] (hydrogen atom) | 452 |
| C-H | O=P(O)(O)OCC1[CH]C1 + [H] (hydrogen atom) | 457 |
| O-P | O=[P](O)O + [O]CC1CC1 | 472 |
| O-H | [O]P(=O)(O)OCC1CC1 + [H] (hydrogen atom) | 476 |
| O-P | O=[P](O)OCC1CC1 + [OH] (hydroxyl radical) | 512 |

## O=P(O)(O)OCC1CO1

| bond | radicals formed | bond dissociation enthalpy (kJ/mol) |
| --- | --- | --- |
| C-O | [O]P(=O)(O)O + [CH2]C1CO1 | 392 |
| C-H | O=P(O)(O)O[CH]C1CO1 + [H] (hydrogen atom) | 405 |
| C-C | [CH2]OP(=O)(O)O + [CH]1CO1 | 417 |
| C-H | O=P(O)(O)OC[C]1CO1 + [H] (hydrogen atom) | 437 |
| C-H | O=P(O)(O)OCC1[CH]O1 + [H] (hydrogen atom) | 447 |
| O-H | [O]P(=O)(O)OCC1CO1 + [H] (hydrogen atom) | 486 |
| O-P | O=[P](O)O + [O]CC1CO1 | 489 |
| O-P | O=[P](O)OCC1CO1 + [OH] (hydroxyl radical) | 524 |

## O=P(O)(O)OCCCO

| bond | radicals formed | bond dissociation enthalpy (kJ/mol) |
| --- | --- | --- |
| C-C | [CH2]COP(=O)(O)O + [CH2]O | 386 |
| C-C | [CH2]OP(=O)(O)O + [CH2]CO | 400 |
| C-H | O=P(O)(O)OCC[CH]O + [H] (hydrogen atom) | 407 |
| C-O | [O]P(=O)(O)O + [CH2]CCO | 412 |
| C-H | O=P(O)(O)O[CH]CCO + [H] (hydrogen atom) | 414 |
| C-O | [CH2]CCOP(=O)(O)O + [OH] (hydroxyl radical) | 414 |
| C-H | O=P(O)(O)OC[CH]CO + [H] (hydrogen atom) | 414 |
| O-H | [O]CCCOP(=O)(O)O + [H] (hydrogen atom) | 449 |
| O-H | [O]P(=O)(O)OCCCO + [H] (hydrogen atom) | 489 |
| O-P | O=[P](O)O + [O]CCCO | 489 |
| O-P | O=[P](O)OCCCO + [OH] (hydroxyl radical) | 518 |